# Conformers (computed, isolated molecules, atoms numbered as in the SMILES, hydrogens last, from a machine-learned potential, ±0.4 kJ/mol)

## COc1ccc(CC(=N)CO)cc1

conformer: shape, ΔE (kJ/mol)
- 1: C1-O2-C3-C4 0°; C5-C6-C7-C8 86°; C6-C7-C8-N9 -3°; C7-C8-C10-O11 179°; C8-C10-O11-H24 0°; hydrogen bond O11-H···N9 1.99 Å, 0.00
- 2: C1-O2-C3-C4 180°; C5-C6-C7-C8 66°; C6-C7-C8-N9 -121°; C7-C8-C10-O11 178°; C8-C10-O11-H24 1°; hydrogen bond O11-H···N9 1.99 Å, 5.49
- 3: C1-O2-C3-C4 178°; C5-C6-C7-C8 -122°; C6-C7-C8-N9 -117°; C7-C8-C10-O11 180°; C8-C10-O11-H24 0°; hydrogen bond O11-H···N9 1.99 Å, 5.79
- 4: C1-O2-C3-C4 -1°; C5-C6-C7-C8 -63°; C6-C7-C8-N9 104°; C7-C8-C10-O11 171°; C8-C10-O11-H24 -77°; hydrogen bond N9-H···O11 2.26 Å, 12.25

## O=C(COc1ccccc1)NCC1CCC1

- 1: O1-C2-C3-O4 -160°; C2-C3-O4-C5 72°; C3-O4-C5-C6 3°; O1-C2-N11-C12 3°; C2-N11-C12-C13 100°, 0.00
- 2: O1-C2-C3-O4 -164°; C2-C3-O4-C5 76°; C3-O4-C5-C6 -5°; O1-C2-N11-C12 6°; C2-N11-C12-C13 96°, 3.24
- 3: O1-C2-C3-O4 -179°; C2-C3-O4-C5 -179°; C3-O4-C5-C6 0°; O1-C2-N11-C12 -4°; C2-N11-C12-C13 -79°, 7.70
- 4: O1-C2-C3-O4 -175°; C2-C3-O4-C5 178°; C3-O4-C5-C6 -178°; O1-C2-N11-C12 5°; C2-N11-C12-C13 90°, 7.77
- 5: O1-C2-C3-O4 165°; C2-C3-O4-C5 -79°; C3-O4-C5-C6 -173°; O1-C2-N11-C12 -1°; C2-N11-C12-C13 104°, 10.17